Reaction enthalpies from bond strengths, computed (gas phase, 298.15 K, bond dissociation enthalpies in kcal/mol, from a machine-learned potential, ±0.5 kcal/mol)

CC1(CN)OCCO1 + hydrogen chloride (Cl) -> CC1(CN)OCC(Cl)O1 + hydrogen ([H][H])
Broken: C-H in CC1(CN)OCCO1 94.8, Cl-H in hydrogen chloride (Cl) 103.0
Formed: C-Cl in CC1(CN)OCC(Cl)O1 83.3, H-H in hydrogen ([H][H]) 104.1
ΔH = 197.8 - 187.4 = 10.4 kcal/mol